**Conformers (computed, gas phase, atoms numbered as in the SMILES, hydrogens last, ±0.4 kJ/mol)**

CCC(=C=O)C(F)(F)F:

| conformer | shape | ΔE (kJ/mol) |
| --- | --- | --- |
| 1 | C1-C2-C3-C4 0°; C2-C3-C6-F7 59° | 0.00 |
| 2 | C1-C2-C3-C4 107°; C2-C3-C6-F7 -55° | 1.62 |

C=C[C@@H](N/C=C/C(C)=O)c1ccc(F)cc1:

| conformer | shape | ΔE (kJ/mol) |
| --- | --- | --- |
| 1 | C1-C2-C3-N4 -5°; C2-C3-N4-C5 -80°; C3-N4-C5-C6 11°; C5-C6-C7-C8 -180°; C2-C3-C10-C11 138° | 0.00 |
| 2 | C1-C2-C3-N4 117°; C2-C3-N4-C5 -165°; C3-N4-C5-C6 -12°; C5-C6-C7-C8 -179°; C2-C3-C10-C11 82° | 0.44 |
| 3 | C1-C2-C3-N4 -6°; C2-C3-N4-C5 -82°; C3-N4-C5-C6 12°; C5-C6-C7-C8 -1°; C2-C3-C10-C11 135° | 3.73 |
| 4 | C1-C2-C3-N4 116°; C2-C3-N4-C5 -165°; C3-N4-C5-C6 -13°; C5-C6-C7-C8 2°; C2-C3-C10-C11 -87° | 5.00 |

N#C[C@@H](Cl)CC[C@@H]1CO1:

| conformer | shape | ΔE (kJ/mol) |
| --- | --- | --- |
| 1 | C2-C3-C5-C6 173°; C3-C5-C6-C7 -68°; C5-C6-C7-C8 142° | 0.00 |
| 2 | C2-C3-C5-C6 -59°; C3-C5-C6-C7 177°; C5-C6-C7-C8 139° | 2.46 |
| 3 | C2-C3-C5-C6 55°; C3-C5-C6-C7 53°; C5-C6-C7-C8 129° | 3.61 |
| 4 | C2-C3-C5-C6 178°; C3-C5-C6-C7 -174°; C5-C6-C7-C8 142° | 3.66 |
| 5 | C2-C3-C5-C6 175°; C3-C5-C6-C7 -177°; C5-C6-C7-C8 -93° | 6.81 |

N#Cc1ccc(/C(=C/Cl)C2CC2)cc1:

| conformer | shape | ΔE (kJ/mol) |
| --- | --- | --- |
| 1 | C5-C6-C7-C8 -38°; C6-C7-C10-C11 -40° | 0.00 |
| 2 | C5-C6-C7-C8 92°; C6-C7-C10-C11 -143° | 15.48 |

C=CC(C)(C)CSC:

| conformer | shape | ΔE (kJ/mol) |
| --- | --- | --- |
| 1 | C1-C2-C3-C4 -1°; C2-C3-C6-S7 -64°; C3-C6-S7-C8 90° | 0.00 |
| 2 | C1-C2-C3-C4 123°; C2-C3-C6-S7 -56°; C3-C6-S7-C8 95° | 0.44 |
| 3 | C1-C2-C3-C4 123°; C2-C3-C6-S7 -178°; C3-C6-S7-C8 -97° | 0.56 |
| 4 | C1-C2-C3-C4 124°; C2-C3-C6-S7 -176°; C3-C6-S7-C8 97° | 0.80 |
| 5 | C1-C2-C3-C4 4°; C2-C3-C6-S7 -176°; C3-C6-S7-C8 -179° | 1.65 |

O[C@@H](Cl)CCS:

| conformer | shape | ΔE (kJ/mol) |
| --- | --- | --- |
| 1 | H7-O1-C2-Cl3 -78°; O1-C2-C4-C5 -71°; C2-C4-C5-S6 61°; C4-C5-S6-H13 63° | 0.00 |
| 2 | H7-O1-C2-Cl3 65°; O1-C2-C4-C5 61°; C2-C4-C5-S6 62°; C4-C5-S6-H13 64° | 2.05 |
| 3 | H7-O1-C2-Cl3 59°; O1-C2-C4-C5 57°; C2-C4-C5-S6 62°; C4-C5-S6-H13 -80° | 3.41 |
| 4 | H7-O1-C2-Cl3 60°; O1-C2-C4-C5 -58°; C2-C4-C5-S6 -179°; C4-C5-S6-H13 -66° | 5.02 |
| 5 | H7-O1-C2-Cl3 61°; O1-C2-C4-C5 63°; C2-C4-C5-S6 177°; C4-C5-S6-H13 64° | 5.64 |